# Tautomers, computed (gas phase, 298.15 K, ±0.02 eV)

tautomer A,tautomer B,ΔH (A to B) (eV),ΔG (A to B) (eV)
CS(=O)(=O)c1cccc(=O)[nH]1,CS(=O)(=O)c1cccc(O)n1,-0.092,-0.085